**Bond lengths and angles, calculated (isolated molecules, atoms numbered as in the SMILES, hydrogens last)**

**O=CN1CCO[C@H](C(=O)O)C1**

bond	length (Å)
O1=C2	1.213
C2-N3	1.359
N3-C4	1.449
C4-C5	1.516
C5-O6	1.427
O6-C7	1.417
C7-C8	1.520
C8=O9	1.198
C8-O10	1.335
C7-C11	1.523
C11-N3	1.444

angle	value (degrees)
O1-C2-N3	124.9
C2-N3-C4	121.1
C2-N3-C11	122.8
C4-N3-C11	115.8
N3-C4-C5	109.1
C4-C5-O6	110.4
C5-O6-C7	111.7
O6-C7-C8	108.6
O6-C7-C11	110.7
C8-C7-C11	110.9
C7-C8-O9	121.6
C7-C8-O10	115.4
O9-C8-O10	123.0
C7-C11-N3	108.6

**O=CN1CCO[C@H](Cl)C1**

bond	length (Å)
O1=C2	1.212
C2-N3	1.361
N3-C4	1.451
C4-C5	1.515
C5-O6	1.433
O6-C7	1.381
C7-Cl8	1.815
C7-C9	1.523
C9-N3	1.439

angle	value (degrees)
O1-C2-N3	124.8
C2-N3-C4	120.6
C2-N3-C9	122.1
C4-N3-C9	114.6
N3-C4-C5	108.8
C4-C5-O6	110.9
C5-O6-C7	114.1
O6-C7-Cl8	111.5
O6-C7-C9	112.3
Cl8-C7-C9	108.6
C7-C9-N3	110.3

**O=CN1CCO[C@H](F)C1**

bond	length (Å)
O1=C2	1.213
C2-N3	1.359
N3-C4	1.450
C4-C5	1.514
C5-O6	1.434
O6-C7	1.377
C7-F8	1.387
C7-C9	1.520
C9-N3	1.441

angle	value (degrees)
O1-C2-N3	124.9
C2-N3-C4	120.9
C2-N3-C9	122.4
C4-N3-C9	114.9
N3-C4-C5	108.5
C4-C5-O6	110.8
C5-O6-C7	113.5
O6-C7-F8	109.9
O6-C7-C9	112.8
F8-C7-C9	107.8
C7-C9-N3	110.1

**O=CN1CCO[C@H](S)C1**

bond	length (Å)
O1=C2	1.214
C2-N3	1.357
N3-C4	1.451
C4-C5	1.517
C5-O6	1.423
O6-C7	1.408
C7-S8	1.824
C7-C9	1.527
C9-N3	1.442

angle	value (degrees)
O1-C2-N3	125.1
C2-N3-C4	121.7
C2-N3-C9	123.0
C4-N3-C9	115.1
N3-C4-C5	108.9
C4-C5-O6	111.1
C5-O6-C7	113.1
O6-C7-S8	114.3
O6-C7-C9	110.0
S8-C7-C9	112.3
C7-C9-N3	109.4

**O=[N+]([O-])[C@H]1CN(CO)CCO1**

bond	length (Å)
O1=N2	1.212
N2-O3	1.224
N2-C4	1.507
C4-C5	1.519
C5-N6	1.453
N6-C7	1.448
C7-O8	1.401
N6-C9	1.459
C9-C10	1.511
C10-O11	1.428
O11-C4	1.383

angle	value (degrees)
O1-N2-O3	126.3
O1-N2-C4	119.4
O3-N2-C4	114.3
N2-C4-C5	107.9
N2-C4-O11	107.8
C5-C4-O11	112.4
C4-C5-N6	107.5
C5-N6-C7	111.5
C5-N6-C9	109.8
C7-N6-C9	112.0
N6-C7-O8	111.1
N6-C9-C10	108.9
C9-C10-O11	110.8
C10-O11-C4	110.4

**O=[N+]([O-])[C@H]1CN(Cl)CCO1**

bond	length (Å)
O1=N2	1.212
N2-O3	1.224
N2-C4	1.503
C4-C5	1.525
C5-N6	1.463
N6-Cl7	1.754
N6-C8	1.470
C8-C9	1.514
C9-O10	1.428
O10-C4	1.386

angle	value (degrees)
O1-N2-O3	126.4
O1-N2-C4	119.2
O3-N2-C4	114.4
N2-C4-C5	107.3
N2-C4-O10	108.0
C5-C4-O10	111.7
C4-C5-N6	112.0
C5-N6-Cl7	108.8
C5-N6-C8	110.1
Cl7-N6-C8	109.0
N6-C8-C9	113.2
C8-C9-O10	110.2
C9-O10-C4	110.6